# Calculated conformers of C=C[C@@H](CN)O/C=C/C(C)=O (isolated molecules, atoms numbered as in the SMILES, hydrogens last, ±0.4 kJ/mol)

conformer,shape,ΔE (kJ/mol)
1,C1-C2-C3-C4 -111°; C2-C3-C4-N5 -172°; C3-C4-N5-H18 177°; C2-C3-O6-C7 80°; C3-O6-C7-C8 -5°,0.00
2,C1-C2-C3-C4 120°; C2-C3-C4-N5 -177°; C3-C4-N5-H18 178°; C2-C3-O6-C7 71°; C3-O6-C7-C8 179°,1.99
3,C1-C2-C3-C4 106°; C2-C3-C4-N5 -66°; C3-C4-N5-H18 55°; C2-C3-O6-C7 76°; C3-O6-C7-C8 0°,2.37
4,C1-C2-C3-C4 -116°; C2-C3-C4-N5 63°; C3-C4-N5-H18 60°; C2-C3-O6-C7 160°; C3-O6-C7-C8 173°,5.20
5,C1-C2-C3-C4 33°; C2-C3-C4-N5 61°; C3-C4-N5-H18 59°; C2-C3-O6-C7 77°; C3-O6-C7-C8 -1°,7.05